## Enthalpies of isomers, computed (isolated molecules, 298.15 K, machine-learned potential, ±0.2 kcal/mol)

### C13H21N4OP

{"isomer": "CP(C)[C@@H]1C[C@H](OC[C@@H]2CCc3ncnnc3C2)N1", "enthalpy_above_the_lowest_of_these_kcal_per_mol": 0.0}
{"isomer": "CP(C)[C@@H]1C[C@H](OC[C@H]2CCc3ncnnc3C2)N1", "enthalpy_above_the_lowest_of_these_kcal_per_mol": 0.4}
{"isomer": "CP(C)[C@@H]1C[C@@H](OC[C@@H]2CCc3ncnnc3C2)N1", "enthalpy_above_the_lowest_of_these_kcal_per_mol": 1.5}
{"isomer": "CP(C)[C@@H]1C[C@@H](OC[C@H]2CCc3ncnnc3C2)N1", "enthalpy_above_the_lowest_of_these_kcal_per_mol": 2.2}

### C7H14ClN

{"isomer": "C[C@@H]1CCCC[C@@H](Cl)N1", "enthalpy_above_the_lowest_of_these_kcal_per_mol": 0.0}
{"isomer": "C[C@@H]1CCCC[C@H](Cl)N1", "enthalpy_above_the_lowest_of_these_kcal_per_mol": 3.8}

### C6H9NO3

{"isomer": "O=C[C@@H]1CC[C@@H]([N+](=O)[O-])C1", "enthalpy_above_the_lowest_of_these_kcal_per_mol": 0.0}
{"isomer": "O=C[C@@H]1CC[C@H]([N+](=O)[O-])C1", "enthalpy_above_the_lowest_of_these_kcal_per_mol": 0.7}

### C10H13F3N4O3S2

{"isomer": "C[C@@]12CSC[C@]1(S(=O)(=O)Nc1nnno1)C[C@H](C(F)(F)F)C2", "enthalpy_above_the_lowest_of_these_kcal_per_mol": 0.0}
{"isomer": "C[C@@]12CSC[C@]1(S(=O)(=O)Nc1nnno1)C[C@@H](C(F)(F)F)C2", "enthalpy_above_the_lowest_of_these_kcal_per_mol": 0.1}
{"isomer": "C[C@@]12CSC[C@@]1(S(=O)(=O)Nc1nnno1)C[C@@H](C(F)(F)F)C2", "enthalpy_above_the_lowest_of_these_kcal_per_mol": 12.3}
{"isomer": "C[C@@]12CSC[C@@]1(S(=O)(=O)Nc1nnno1)C[C@H](C(F)(F)F)C2", "enthalpy_above_the_lowest_of_these_kcal_per_mol": 14.9}

### C7H10F3NO2S

{"isomer": "C=C[C@@H](N/C=C/C(F)(F)F)S(C)(=O)=O", "enthalpy_above_the_lowest_of_these_kcal_per_mol": 0.0}
{"isomer": "C=C[C@@H](N/C=C\\C(F)(F)F)S(C)(=O)=O", "enthalpy_above_the_lowest_of_these_kcal_per_mol": 0.3}

### C8H9F3O2

{"isomer": "O=C(O)[C@@H]1CCC=C[C@H]1C(F)(F)F", "enthalpy_above_the_lowest_of_these_kcal_per_mol": 0.0}
{"isomer": "O=C(O)[C@@H]1CCC=C[C@@H]1C(F)(F)F", "enthalpy_above_the_lowest_of_these_kcal_per_mol": 2.4}